**Conformers (calculated, isolated molecules, atoms numbered as in the SMILES, hydrogens last, ±0.004 eV)**

COC(=O)[C@H]1CC[C@H](F)C1:

conformer: shape | relative energy (eV)
1: C1-O2-C3-O4 1°; O2-C3-C5-C6 92° | 0.000
2: C1-O2-C3-O4 -1°; O2-C3-C5-C6 159° | 0.021
3: C1-O2-C3-O4 0°; O2-C3-C5-C6 -55° | 0.052
4: C1-O2-C3-O4 1°; O2-C3-C5-C6 84° | 0.088

COC(=O)[C@H]1CC[C@H](N)C1:

1: C1-O2-C3-O4 -1°; O2-C3-C5-C6 159°; C7-C8-N9-H20 -178° | 0.000
2: C1-O2-C3-O4 1°; O2-C3-C5-C6 81°; C7-C8-N9-H20 66° | 0.031
3: C1-O2-C3-O4 0°; O2-C3-C5-C6 -54°; C7-C8-N9-H20 -177° | 0.034
4: C1-O2-C3-O4 -1°; O2-C3-C5-C6 158°; C7-C8-N9-H20 63° | 0.040
5: C1-O2-C3-O4 -1°; O2-C3-C5-C6 159°; C7-C8-N9-H20 -53° | 0.061

COC(=O)[C@H]1CC[C@@H](N)C1:

1: C1-O2-C3-O4 -2°; O2-C3-C5-C6 147°; C7-C8-N9-H20 -57°; hydrogen bond N9-H···O4 2.28 Å | 0.000
2: C1-O2-C3-O4 1°; O2-C3-C5-C6 44°; C7-C8-N9-H20 -74° | 0.006
3: C1-O2-C3-O4 0°; O2-C3-C5-C6 125°; C7-C8-N9-H20 73° | 0.016
4: C1-O2-C3-O4 -1°; O2-C3-C5-C6 162°; C7-C8-N9-H20 54° | 0.043

COC(=O)[C@H]1CC[C@H]([SiH3])C1:

1: C1-O2-C3-O4 -1°; O2-C3-C5-C6 156° | 0.000
2: C1-O2-C3-O4 1°; O2-C3-C5-C6 81° | 0.005
3: C1-O2-C3-O4 1°; O2-C3-C5-C6 76° | 0.005
4: C1-O2-C3-O4 0°; O2-C3-C5-C6 66° | 0.033
5: C1-O2-C3-O4 0°; O2-C3-C5-C6 -72° | 0.038